## Bond dissociation enthalpy by substituent, computed (isolated molecules, 298.15 K, from a machine-learned potential, ±1.9 kJ/mol)

substituent: molecule; product; bond dissociation enthalpy (kJ/mol)
dihydroxyboryl: O=CCO[SiH2]B(O)O; O=CCO[SiH]B(O)O + [H]; 374.6
cyano: N#C[SiH2]OCC=O; N#C[SiH]OCC=O + [H]; 386.0
H: O=CCO[SiH3]; O=CCO[SiH2] + [H]; 386.8
hydroxymethyl: O=CCO[SiH2]CO; O=CCO[SiH]CO + [H]; 389.5
4-methylphenyl: Cc1ccc([SiH2]OCC=O)cc1; Cc1ccc([SiH]OCC=O)cc1 + [H]; 391.6
ethyl: CC[SiH2]OCC=O; CC[SiH]OCC=O + [H]; 392.3
isopropyl: CC(C)[SiH2]OCC=O; CC(C)[SiH]OCC=O + [H]; 392.4
2-hydroxyethyl: O=CCO[SiH2]CCO; O=CCO[SiH]CCO + [H]; 392.5
propargyl: C#CC[SiH2]OCC=O; C#CC[SiH]OCC=O + [H]; 394.2
acetamido: CC(=O)N[SiH2]OCC=O; CC(=O)N[SiH]OCC=O + [H]; 401.4
phenoxy: O=CCO[SiH2]Oc1ccccc1; O=CCO[SiH]Oc1ccccc1 + [H]; 402.4